Conformers of ONCN[C@@H]1C[C@H]2CCCO[C@@H]2C1 (computed, gas phase, atoms numbered as in the SMILES, hydrogens last, machine-learned potential, ±0.1 kcal/mol)

conformer: shape | relative energy (kcal/mol)
1: H14-O1-N2-C3 124°; O1-N2-C3-N4 60°; N2-C3-N4-C5 177°; C3-N4-C5-C6 -82°; C6 on C7 equatorial; C13 on C12 equatorial | 0.00
2: H14-O1-N2-C3 -126°; O1-N2-C3-N4 -54°; N2-C3-N4-C5 -65°; C3-N4-C5-C6 -166°; C6 on C7 equatorial; C13 on C12 equatorial | 0.53
3: H14-O1-N2-C3 125°; O1-N2-C3-N4 62°; N2-C3-N4-C5 176°; C3-N4-C5-C6 -179°; C6 on C7 equatorial; C13 on C12 equatorial | 0.58
4: H14-O1-N2-C3 125°; O1-N2-C3-N4 171°; N2-C3-N4-C5 -177°; C3-N4-C5-C6 -174°; C6 on C7 equatorial; C13 on C12 equatorial | 1.73
5: H14-O1-N2-C3 40°; O1-N2-C3-N4 -52°; N2-C3-N4-C5 155°; C3-N4-C5-C6 -177°; C6 on C7 equatorial; C13 on C12 equatorial; hydrogen bond O1-H···N4 2.10 Å | 1.87